**Proton affinities (computed, gas phase, 298.15 K, machine-learned potential, ±2 kJ/mol)**

CN(C)c1ccc(O[N+](=O)[O-])cc1

| ion formed | atom | proton affinity (kJ/mol) |
| --- | --- | --- |
| C[NH+](C)c1ccc(O[N+](=O)[O-])cc1 | N | 913.1 |

CCc1cccc(NCN)c1

| ion formed | atom | proton affinity (kJ/mol) |
| --- | --- | --- |
| CCc1cccc([NH2+]CN)c1 | N | 938.3 |
| CCc1cccc(NC[NH3+])c1 | N | 922.2 |

CCc1cc(S)oc1NC(C)=O

| ion formed | atom | proton affinity (kJ/mol) |
| --- | --- | --- |
| CCc1cc(S)oc1NC(C)=[OH+] | O | 895.7 |
| CCc1cc([SH2+])oc1NC(C)=O | S | 784.8 |